## Computed reaction enthalpies from bond strengths (gas phase, 298.15 K, bond dissociation enthalpies in kcal/mol, machine-learned potential, ±0.6 kcal/mol)

[N-]=[N+]=NCc1ccc(F)cc1 + ClCl -> [N-]=[N+]=NC(Cl)c1ccc(F)cc1 + Cl; broken C-H in [N-]=[N+]=NCc1ccc(F)cc1 81.0, Cl-Cl in ClCl 57.8; formed C-Cl in [N-]=[N+]=NC(Cl)c1ccc(F)cc1 65.2, H-Cl in Cl 103.0; ΔH 138.8 - 168.2 = -29.4 kcal/mol